# Conformers of C#C[C@H]1COC[C@H]([C@H](C(C)=O)c2ccc(Br)cc2)C1, calculated (gas phase, atoms numbered as in the SMILES, hydrogens last, from a machine-learned potential, ±0.1 kcal/mol)

conformer,shape,ΔE (kcal/mol)
1,C6-C7-C8-C9 175°; C7-C8-C9-C10 152°; C7-C8-C12-C13 63°; C2 on C3 axial; C8 on C7 equatorial,0.00
2,C6-C7-C8-C9 -173°; C7-C8-C9-C10 -60°; C7-C8-C12-C13 35°; C2 on C3 axial; C8 on C7 equatorial,0.62
3,C6-C7-C8-C9 74°; C7-C8-C9-C10 161°; C7-C8-C12-C13 -97°; C2 on C3 axial; C8 on C7 equatorial,1.53
4,C6-C7-C8-C9 66°; C7-C8-C9-C10 -179°; C7-C8-C12-C13 -106°; C2 on C3 equatorial; C8 on C7 axial,1.95